Computed conformers of N[C@@](O)(Br)C[C@@H]1CO1 (isolated molecules, atoms numbered as in the SMILES, hydrogens last, ±0.4 kJ/mol)

| conformer | shape | energy above the lowest (kJ/mol) |
| --- | --- | --- |
| 1 | H9-N1-C2-O3 -75°; N1-C2-O3-H11 37°; N1-C2-C5-C6 -63°; C2-C5-C6-C7 136°; hydrogen bond N1-H···O8 2.12 Å | 0.0 |
| 2 | H9-N1-C2-O3 -176°; N1-C2-O3-H11 173°; N1-C2-C5-C6 179°; C2-C5-C6-C7 -87° | 3.8 |
| 3 | H9-N1-C2-O3 73°; N1-C2-O3-H11 41°; N1-C2-C5-C6 -54°; C2-C5-C6-C7 143° | 4.8 |
| 4 | H9-N1-C2-O3 -178°; N1-C2-O3-H11 166°; N1-C2-C5-C6 61°; C2-C5-C6-C7 -101° | 6.2 |
| 5 | H9-N1-C2-O3 -159°; N1-C2-O3-H11 38°; N1-C2-C5-C6 61°; C2-C5-C6-C7 37°; hydrogen bond N1-H···O8 2.10 Å | 9.6 |